## Bond strengths, computed (gas phase, 298.15 K, from a machine-learned potential, ±0.02 eV)

### O=CCOP(=O)(O)OP(=O)(O)O

bond: radicals formed, bond dissociation enthalpy (eV)
O-P: O=CCOP(=O)(O)O[P](=O)O + hydroxyl radical ([OH]), 5.667
O-P: O=CCO[P](=O)OP(=O)(O)O + hydroxyl radical ([OH]), 5.581
O-P: [O]P(=O)(O)OCC=O + O=[P](O)O, 5.424
O-P: O=CCO[P](=O)O + [O]P(=O)(O)O, 5.403
O-H: [O]P(=O)(O)OP(=O)(O)OCC=O + hydrogen atom ([H]), 5.330
O-H: [O]P(=O)(OCC=O)OP(=O)(O)O + hydrogen atom ([H]), 5.318
O-P: [O]CC=O + O=[P](O)OP(=O)(O)O, 5.152
C-H: O=[C]COP(=O)(O)OP(=O)(O)O + hydrogen atom ([H]), 3.940
C-O: [CH2]C=O + [O]P(=O)(O)OP(=O)(O)O, 3.910
C-C: formyl radical ([CH]=O) + [CH2]OP(=O)(O)OP(=O)(O)O, 3.774
C-H: O=C[CH]OP(=O)(O)OP(=O)(O)O + hydrogen atom ([H]), 3.739

### O=P(O)(O)OP(=O)(O)OCC(F)(F)F

O-P: O=[P](OCC(F)(F)F)OP(=O)(O)O + hydroxyl radical ([OH]), 5.585
O-P: O=[P](O)OP(=O)(O)OCC(F)(F)F + hydroxyl radical ([OH]), 5.571
C-F: O=P(O)(O)OP(=O)(O)OC[C](F)F + fluorine atom ([F]), 5.521
O-P: O=[P](O)O + [O]P(=O)(O)OCC(F)(F)F, 5.376
O-P: [O]P(=O)(O)O + O=[P](O)OCC(F)(F)F, 5.352
O-H: [O]P(=O)(OCC(F)(F)F)OP(=O)(O)O + hydrogen atom ([H]), 5.344
O-H: [O]P(=O)(O)OP(=O)(O)OCC(F)(F)F + hydrogen atom ([H]), 5.225
O-P: O=[P](O)OP(=O)(O)O + [O]CC(F)(F)F, 5.033
C-H: O=P(O)(O)OP(=O)(O)O[CH]C(F)(F)F + hydrogen atom ([H]), 4.410
C-C: [CH2]OP(=O)(O)OP(=O)(O)O + F[C](F)F, 4.329
C-O: [O]P(=O)(O)OP(=O)(O)O + [CH2]C(F)(F)F, 4.134

### O=P(O)(O)OP(=O)(O)OCC1CC1

O-P: O=[P](OCC1CC1)OP(=O)(O)O + hydroxyl radical ([OH]), 5.577
O-P: O=[P](O)OP(=O)(O)OCC1CC1 + hydroxyl radical ([OH]), 5.575
O-P: [O]P(=O)(O)O + O=[P](O)OCC1CC1, 5.400
O-P: O=[P](O)O + [O]P(=O)(O)OCC1CC1, 5.397
O-H: [O]P(=O)(OCC1CC1)OP(=O)(O)O + hydrogen atom ([H]), 5.303
O-H: [O]P(=O)(O)OP(=O)(O)OCC1CC1 + hydrogen atom ([H]), 5.207
O-P: O=[P](O)OP(=O)(O)O + [O]CC1CC1, 5.158
C-H: O=P(O)(O)OP(=O)(O)OCC1[CH]C1 + hydrogen atom ([H]), 4.762
C-H: O=P(O)(O)OP(=O)(O)OC[C]1CC1 + hydrogen atom ([H]), 4.690
C-C: [CH2]OP(=O)(O)OP(=O)(O)O + [CH]1CC1, 4.565
C-H: O=P(O)(O)OP(=O)(O)O[CH]C1CC1 + hydrogen atom ([H]), 4.351
C-O: [O]P(=O)(O)OP(=O)(O)O + [CH2]C1CC1, 4.228

### O=P(O)(O)OP(=O)(O)OCC1CCC1

O-P: O=[P](OCC1CCC1)OP(=O)(O)O + hydroxyl radical ([OH]), 5.537
O-P: O=[P](O)OP(=O)(O)OCC1CCC1 + hydroxyl radical ([OH]), 5.510
O-P: O=[P](O)O + [O]P(=O)(O)OCC1CCC1, 5.388
O-P: [O]P(=O)(O)O + O=[P](O)OCC1CCC1, 5.367
O-H: [O]P(=O)(OCC1CCC1)OP(=O)(O)O + hydrogen atom ([H]), 5.191
O-H: [O]P(=O)(O)OP(=O)(O)OCC1CCC1 + hydrogen atom ([H]), 5.133
O-P: O=[P](O)OP(=O)(O)O + [O]CC1CCC1, 5.080
C-H: O=P(O)(O)OP(=O)(O)OCC1[CH]CC1 + hydrogen atom ([H]), 4.358
C-H: O=P(O)(O)OP(=O)(O)OC[C]1CCC1 + hydrogen atom ([H]), 4.335
C-H: O=P(O)(O)OP(=O)(O)OCC1C[CH]C1 + hydrogen atom ([H]), 4.315
C-H: O=P(O)(O)OP(=O)(O)O[CH]C1CCC1 + hydrogen atom ([H]), 4.289
C-O: [O]P(=O)(O)OP(=O)(O)O + [CH2]C1CCC1, 4.233
C-C: [CH2]OP(=O)(O)OP(=O)(O)O + [CH]1CCC1, 4.135

### O=P(O)(O)OP(=O)(O)OCC1CO1

O-P: O=[P](OCC1CO1)OP(=O)(O)O + hydroxyl radical ([OH]), 5.589
O-P: [O]P(=O)(O)O + O=[P](O)OCC1CO1, 5.366
O-P: O=[P](O)OP(=O)(O)OCC1CO1 + hydroxyl radical ([OH]), 5.362
O-P: O=[P](O)O + [O]P(=O)(O)OCC1CO1, 5.347
O-P: O=[P](O)OP(=O)(O)O + [O]CC1CO1, 5.179
O-H: [O]P(=O)(OCC1CO1)OP(=O)(O)O + hydrogen atom ([H]), 5.131
O-H: [O]P(=O)(O)OP(=O)(O)OCC1CO1 + hydrogen atom ([H]), 4.995
C-H: O=P(O)(O)OP(=O)(O)OCC1[CH]O1 + hydrogen atom ([H]), 4.625
C-H: O=P(O)(O)OP(=O)(O)OC[C]1CO1 + hydrogen atom ([H]), 4.560
C-C: [CH2]OP(=O)(O)OP(=O)(O)O + [CH]1CO1, 4.392
C-O: [O]P(=O)(O)OP(=O)(O)O + [CH2]C1CO1, 4.184
C-H: O=P(O)(O)OP(=O)(O)O[CH]C1CO1 + hydrogen atom ([H]), 3.957

### O=P(O)(O)OP(=O)(O)OCCCO

O-P: O=[P](O)OP(=O)(O)OCCCO + hydroxyl radical ([OH]), 5.560
O-P: O=[P](OCCCO)OP(=O)(O)O + hydroxyl radical ([OH]), 5.388
O-P: O=[P](O)O + [O]P(=O)(O)OCCCO, 5.350
O-P: [O]P(=O)(O)O + O=[P](O)OCCCO, 5.273
O-H: [O]P(=O)(O)OP(=O)(O)OCCCO + hydrogen atom ([H]), 5.199
O-P: O=[P](O)OP(=O)(O)O + [O]CCCO, 5.158
O-H: [O]P(=O)(OCCCO)OP(=O)(O)O + hydrogen atom ([H]), 5.093
O-H: [O]CCCOP(=O)(O)OP(=O)(O)O + hydrogen atom ([H]), 4.682
C-H: O=P(O)(O)OP(=O)(O)OC[CH]CO + hydrogen atom ([H]), 4.378
C-O: [O]P(=O)(O)OP(=O)(O)O + [CH2]CCO, 4.368
C-H: O=P(O)(O)OP(=O)(O)O[CH]CCO + hydrogen atom ([H]), 4.343
C-H: O=P(O)(O)OP(=O)(O)OCC[CH]O + hydrogen atom ([H]), 4.203
C-C: [CH2]OP(=O)(O)OP(=O)(O)O + [CH2]CO, 4.193
C-O: [CH2]CCOP(=O)(O)OP(=O)(O)O + hydroxyl radical ([OH]), 4.166
C-C: [CH2]COP(=O)(O)OP(=O)(O)O + [CH2]O, 3.958

### O=P(O)(O)OP(=O)(O)OCCCl

O-P: O=[P](OCCCl)OP(=O)(O)O + hydroxyl radical ([OH]), 5.579
O-P: O=[P](O)OP(=O)(O)OCCCl + hydroxyl radical ([OH]), 5.540
O-P: [O]P(=O)(O)O + O=[P](O)OCCCl, 5.368
O-P: O=[P](O)O + [O]P(=O)(O)OCCCl, 5.366
O-H: [O]P(=O)(OCCCl)OP(=O)(O)O + hydrogen atom ([H]), 5.326
O-H: [O]P(=O)(O)OP(=O)(O)OCCCl + hydrogen atom ([H]), 5.127
O-P: O=[P](O)OP(=O)(O)O + [O]CCCl, 5.076
C-H: O=P(O)(O)OP(=O)(O)OC[CH]Cl + hydrogen atom ([H]), 4.301
C-H: O=P(O)(O)OP(=O)(O)O[CH]CCl + hydrogen atom ([H]), 4.266
C-O: [O]P(=O)(O)OP(=O)(O)O + [CH2]CCl, 4.199
C-C: [CH2]OP(=O)(O)OP(=O)(O)O + [CH2]Cl, 4.000
C-Cl: [CH2]COP(=O)(O)OP(=O)(O)O + chlorine atom ([Cl]), 3.737

### O=P(O)(O)OP(=O)(O)OCCO

O-P: O=[P](OCCO)OP(=O)(O)O + hydroxyl radical ([OH]), 5.422
O-P: O=[P](O)OP(=O)(O)OCCO + hydroxyl radical ([OH]), 5.420
O-P: O=[P](O)O + [O]P(=O)(O)OCCO, 5.411
O-P: [O]P(=O)(O)O + O=[P](O)OCCO, 5.385
O-P: O=[P](O)OP(=O)(O)O + [O]CCO, 5.146
O-H: [O]P(=O)(OCCO)OP(=O)(O)O + hydrogen atom ([H]), 5.098
O-H: [O]P(=O)(O)OP(=O)(O)OCCO + hydrogen atom ([H]), 5.075
O-H: [O]CCOP(=O)(O)OP(=O)(O)O + hydrogen atom ([H]), 4.579
C-H: O=P(O)(O)OP(=O)(O)O[CH]CO + hydrogen atom ([H]), 4.410
C-O: [O]P(=O)(O)OP(=O)(O)O + [CH2]CO, 4.356
C-O: [CH2]COP(=O)(O)OP(=O)(O)O + hydroxyl radical ([OH]), 4.277
C-C: [CH2]OP(=O)(O)OP(=O)(O)O + [CH2]O, 4.046
C-H: O=P(O)(O)OP(=O)(O)OC[CH]O + hydrogen atom ([H]), 3.953